# Conformers of CC(=O)c1cccnc1Cl (computed, gas phase, atoms numbered as in the SMILES, hydrogens last, machine-learned potential, ±0.1 kcal/mol)

conformer: shape; relative energy (kcal/mol)
- 1: C1-C2-C4-C5 -147°; 0.00
- 2: C1-C2-C4-C5 35°; 2.27

16
CC(=O)c1cccnc1Cl conformer 1, 0.00 kcal/mol
C -1.70 0.14 2.00
C -0.26 0.19 1.58
O 0.63 0.24 2.41
C 0.14 0.11 0.13
C 1.36 -0.52 -0.13
C 1.79 -0.67 -1.44
C 0.99 -0.16 -2.45
N -0.16 0.47 -2.23
C -0.56 0.59 -0.98
Cl -2.03 1.49 -0.78
H -2.11 1.14 2.04
H -1.74 -0.29 3.00
H -2.31 -0.44 1.31
H 1.94 -0.88 0.70
H 2.73 -1.16 -1.67
H 1.28 -0.26 -3.49

16
CC(=O)c1cccnc1Cl conformer 2, 2.27 kcal/mol
C 0.05 2.19 1.21
C -0.22 1.66 -0.17
O -0.60 2.39 -1.06
C -0.04 0.19 -0.39
C -0.35 -0.70 0.64
C -0.26 -2.07 0.43
C 0.17 -2.51 -0.81
N 0.52 -1.68 -1.80
C 0.41 -0.38 -1.59
Cl 0.94 0.61 -2.90
H 0.12 3.27 1.16
H 0.97 1.78 1.63
H -0.77 1.93 1.88
H -0.69 -0.32 1.59
H -0.52 -2.78 1.21
H 0.26 -3.57 -1.03